Calculated bond strengths (isolated molecules, 298.15 K, ±0.02 eV):

**COCNCCO**

bond: radicals formed; bond dissociation enthalpy (eV)
C-C: [CH2]NCOC + [CH2]O; 3.616
C-O: C[O] (methoxy radical) + [CH2]NCCO; 3.623
C-O: [CH3] (methyl radical) + [O]CNCCO; 3.637
C-N: [CH2]OC + [NH]CCO; 3.689
C-N: COC[NH] + [CH2]CO; 3.787
C-H: COCNC[CH]O + [H] (hydrogen atom); 4.038
C-H: COCN[CH]CO + [H] (hydrogen atom); 4.048
C-H: CO[CH]NCCO + [H] (hydrogen atom); 4.181
C-O: [CH2]CNCOC + [OH] (hydroxyl radical); 4.201
N-H: COC[N]CCO + [H] (hydrogen atom); 4.221
C-H: [CH2]OCNCCO + [H] (hydrogen atom); 4.225
O-H: COCNCC[O] + [H] (hydrogen atom); 4.682

**C=CC=CCN(C)C**

C-N: [CH2]C=CC=C + C[N]C; 2.598
C-H: C=CC=C[CH]N(C)C + [H] (hydrogen atom); 3.367
C-N: C=CC=CC[N]C + [CH3] (methyl radical); 3.440
C-H: [CH2]N(C)CC=CC=C + [H] (hydrogen atom); 4.028
C-C: [CH]=CC=C + [CH2]N(C)C; 4.072
C-H: C=[C]C=CCN(C)C + [H] (hydrogen atom); 4.398
C-H: C=C[C]=CCN(C)C + [H] (hydrogen atom); 4.479
C-H: C=CC=[C]CN(C)C + [H] (hydrogen atom); 4.777
C-H: [CH]=CC=CCN(C)C + [H] (hydrogen atom); 4.847
C-C: [CH]=C (vinyl radical) + [CH]=CCN(C)C; 5.046

**O=C1OCC1[N+](=O)[O-]**

C-N: O=C1[CH]CO1 + O=[N+][O-]; 2.315
C-H: O=C1OC[C]1[N+](=O)[O-] + [H] (hydrogen atom); 4.381
C-H: O=C1O[CH]C1[N+](=O)[O-] + [H] (hydrogen atom); 4.440